Conformers, calculated (isolated molecules, atoms numbered as in the SMILES, hydrogens last, ±0.1 kcal/mol)

**COCSCC(=O)OC**

conformer,shape,energy above the lowest (kcal/mol)
1,C1-O2-C3-S4 -68°; O2-C3-S4-C5 -64°; C3-S4-C5-C6 65°; S4-C5-C6-O7 54°; C5-C6-O8-C9 176°,0.00
2,C1-O2-C3-S4 67°; O2-C3-S4-C5 65°; C3-S4-C5-C6 -63°; S4-C5-C6-O7 -58°; C5-C6-O8-C9 -175°,0.00
3,C1-O2-C3-S4 -72°; O2-C3-S4-C5 -64°; C3-S4-C5-C6 -74°; S4-C5-C6-O7 22°; C5-C6-O8-C9 -177°,0.32
4,C1-O2-C3-S4 69°; O2-C3-S4-C5 68°; C3-S4-C5-C6 -61°; S4-C5-C6-O7 131°; C5-C6-O8-C9 178°,0.53
5,C1-O2-C3-S4 167°; O2-C3-S4-C5 -64°; C3-S4-C5-C6 -72°; S4-C5-C6-O7 83°; C5-C6-O8-C9 176°,1.29

**CSC/C=C\C=O**

conformer,shape,energy above the lowest (kcal/mol)
1,C1-S2-C3-C4 -69°; S2-C3-C4-C5 109°; C4-C5-C6-O7 -179°,0.00
2,C1-S2-C3-C4 69°; S2-C3-C4-C5 -106°; C4-C5-C6-O7 9°,0.29
3,C1-S2-C3-C4 169°; S2-C3-C4-C5 100°; C4-C5-C6-O7 178°,1.78
4,C1-S2-C3-C4 63°; S2-C3-C4-C5 98°; C4-C5-C6-O7 179°,2.23

**CC(C)(C)CS(=O)(=O)NCS(C)(=O)=O**

conformer,shape,energy above the lowest (kcal/mol)
1,C1-C2-C5-S6 53°; C2-C5-S6-O7 60°; C5-S6-N9-C10 118°; S6-N9-C10-S11 97°; N9-C10-S11-C12 -68°,0.00
2,C1-C2-C5-S6 -179°; C2-C5-S6-O7 68°; C5-S6-N9-C10 113°; S6-N9-C10-S11 99°; N9-C10-S11-C12 -69°,0.04
3,C1-C2-C5-S6 -169°; C2-C5-S6-O7 -36°; C5-S6-N9-C10 -127°; S6-N9-C10-S11 -96°; N9-C10-S11-C12 70°,0.22
4,C1-C2-C5-S6 168°; C2-C5-S6-O7 170°; C5-S6-N9-C10 -81°; S6-N9-C10-S11 -121°; N9-C10-S11-C12 65°,1.03
5,C1-C2-C5-S6 -72°; C2-C5-S6-O7 60°; C5-S6-N9-C10 87°; S6-N9-C10-S11 -103°; N9-C10-S11-C12 -171°,1.75

**COCNCC(=O)N[C@@H]1CNCC[C@@H]1CN**

conformer,shape,energy above the lowest (kcal/mol)
1,C1-O2-C3-N4 179°; O2-C3-N4-C5 -60°; C3-N4-C5-C6 -156°; N4-C5-C6-O7 -166°; C5-C6-N8-C9 174°; N8 on C9 axial; C15 on C14 equatorial,0.00
2,C1-O2-C3-N4 65°; O2-C3-N4-C5 53°; C3-N4-C5-C6 -153°; N4-C5-C6-O7 30°; C5-C6-N8-C9 -175°; N8 on C9 equatorial; C15 on C14 axial; hydrogen bond N4-H···O7 2.19 Å; hydrogen bond N8-H···N16 2.03 Å,1.11
3,C1-O2-C3-N4 67°; O2-C3-N4-C5 73°; C3-N4-C5-C6 163°; N4-C5-C6-O7 -32°; C5-C6-N8-C9 174°; N8 on C9 axial; C15 on C14 equatorial; hydrogen bond N16-H···O7 2.26 Å,1.90
4,C1-O2-C3-N4 -179°; O2-C3-N4-C5 61°; C3-N4-C5-C6 159°; N4-C5-C6-O7 167°; C5-C6-N8-C9 177°; hydrogen bond N8-H···N16 2.25 Å,8.06
5,C1-O2-C3-N4 176°; O2-C3-N4-C5 -64°; C3-N4-C5-C6 -84°; N4-C5-C6-O7 160°; C5-C6-N8-C9 179°,8.30